Effects of one substituent (calculated, gas phase, 298.15 K, ±0.6 kcal/mol)

**Bond dissociation enthalpy**

| substituent | molecule | product | bond dissociation enthalpy (kcal/mol) |
| --- | --- | --- | --- |
| dimethylamino | CN(C)c1ccc2ccc(C(F)(F)F)cc2n1 | CN(C)c1ccc2[c]cc(C(F)(F)F)cc2n1 + [H] | 113.1 |
| cyclopropyl | FC(F)(F)c1ccc2ccc(C3CC3)nc2c1 | FC(F)(F)c1c[c]c2ccc(C3CC3)nc2c1 + [H] | 113.3 |
| isopropyl | CC(C)c1ccc2ccc(C(F)(F)F)cc2n1 | CC(C)c1ccc2[c]cc(C(F)(F)F)cc2n1 + [H] | 113.3 |
| methoxy | COc1ccc2ccc(C(F)(F)F)cc2n1 | COc1ccc2[c]cc(C(F)(F)F)cc2n1 + [H] | 113.3 |
| vinyl | C=Cc1ccc2ccc(C(F)(F)F)cc2n1 | C=Cc1ccc2[c]cc(C(F)(F)F)cc2n1 + [H] | 113.4 |
| H | FC(F)(F)c1ccc2cccnc2c1 | FC(F)(F)c1c[c]c2cccnc2c1 + [H] | 113.4 |
| ethynyl | C#Cc1ccc2ccc(C(F)(F)F)cc2n1 | C#Cc1ccc2[c]cc(C(F)(F)F)cc2n1 + [H] | 113.5 |
| fluoro | Fc1ccc2ccc(C(F)(F)F)cc2n1 | Fc1ccc2[c]cc(C(F)(F)F)cc2n1 + [H] | 113.6 |
| acetyl | CC(=O)c1ccc2ccc(C(F)(F)F)cc2n1 | CC(=O)c1ccc2[c]cc(C(F)(F)F)cc2n1 + [H] | 113.6 |
| carbamoyl | NC(=O)c1ccc2ccc(C(F)(F)F)cc2n1 | NC(=O)c1ccc2[c]cc(C(F)(F)F)cc2n1 + [H] | 113.7 |
| trifluoromethyl | FC(F)(F)c1ccc2ccc(C(F)(F)F)nc2c1 | FC(F)(F)c1c[c]c2ccc(C(F)(F)F)nc2c1 + [H] | 113.8 |
| carboxy | O=C(O)c1ccc2ccc(C(F)(F)F)cc2n1 | O=C(O)c1ccc2[c]cc(C(F)(F)F)cc2n1 + [H] | 113.9 |

**Deprotonation enthalpy**

| substituent | molecule | product | deprotonation enthalpy (kcal/mol) |
| --- | --- | --- | --- |
| nitro | NCCC(=O)OC[N+](=O)[O-] | NCCC(=O)O[CH-][N+](=O)[O-] | 350.1 |
| formyl | NCCC(=O)OCC=O | NCCC(=O)O[CH-]C=O | 352.6 |
| acetyl | CC(=O)COC(=O)CCN | CC(=O)[CH-]OC(=O)CCN | 356.8 |
| methylsulfonyl | CS(=O)(=O)COC(=O)CCN | CS(=O)(=O)[CH-]OC(=O)CCN | 362.2 |
| carboxy | NCCC(=O)OCC(=O)O | NCCC(=O)O[CH-]C(=O)O | 362.4 |
| cyano | N#CCOC(=O)CCN | N#C[CH-]OC(=O)CCN | 363.1 |
| methoxycarbonyl | COC(=O)COC(=O)CCN | COC(=O)[CH-]OC(=O)CCN | 363.5 |
| carbamoyl | NCCC(=O)OCC(N)=O | NCCC(=O)O[CH-]C(N)=O | 369.3 |

**Hydrolysis of the C(=O)-N bond with O**

| substituent | molecule | product | reaction enthalpy (kcal/mol) |
| --- | --- | --- | --- |
| chloro | COC(=O)C(Cl)NC(=O)c1ccccc1 | COC(=O)C(N)Cl + O=C(O)c1ccccc1 | 1.1 |
| nitro | COC(=O)C(NC(=O)c1ccccc1)[N+](=O)[O-] | COC(=O)C(N)[N+](=O)[O-] + O=C(O)c1ccccc1 | 1.3 |
| bromo | COC(=O)C(Br)NC(=O)c1ccccc1 | COC(=O)C(N)Br + O=C(O)c1ccccc1 | 1.4 |
| hydroxy | COC(=O)C(O)NC(=O)c1ccccc1 | COC(=O)C(N)O + O=C(O)c1ccccc1 | 1.6 |
| methylthio | COC(=O)C(NC(=O)c1ccccc1)SC | COC(=O)C(N)SC + O=C(O)c1ccccc1 | 3.1 |
| methylsulfonyl | COC(=O)C(NC(=O)c1ccccc1)S(C)(=O)=O | COC(=O)C(N)S(C)(=O)=O + O=C(O)c1ccccc1 | 3.3 |
| ethynyl | C#CC(NC(=O)c1ccccc1)C(=O)OC | C#CC(N)C(=O)OC + O=C(O)c1ccccc1 | 4.1 |
| formyl | COC(=O)C(C=O)NC(=O)c1ccccc1 | COC(=O)C(N)C=O + O=C(O)c1ccccc1 | 4.2 |
| hydroxymethyl | COC(=O)C(CO)NC(=O)c1ccccc1 | COC(=O)C(N)CO + O=C(O)c1ccccc1 | 4.9 |
| tert-butyl | COC(=O)C(NC(=O)c1ccccc1)C(C)(C)C | COC(=O)C(N)C(C)(C)C + O=C(O)c1ccccc1 | 5.7 |
| aminomethyl | COC(=O)C(CN)NC(=O)c1ccccc1 | COC(=O)C(N)CN + O=C(O)c1ccccc1 | 6.2 |
| ethyl | CCC(NC(=O)c1ccccc1)C(=O)OC | CCC(N)C(=O)OC + O=C(O)c1ccccc1 | 6.4 |